Enthalpies of isomers of C11H16N4O2S (computed, isolated molecules, 298.15 K, ±1.2 kJ/mol):

isomer	enthalpy above the lowest of these (kJ/mol)
O=C(Nc1ncc[nH]1)N[C@H]1COC[C@H]2CCS[C@H]21	18
O=C(Nc1ncc[nH]1)N[C@H]1COC[C@H]2CCS[C@@H]21	11
O=C(Nc1ncc[nH]1)N[C@H]1COC[C@@H]2CCS[C@H]21	9
O=C(Nc1ncc[nH]1)N[C@H]1COC[C@@H]2CCS[C@@H]21	0